Computed geometry (gas phase, Å, at the energy minimum)

CC(C)(C)[C@H]1COC(=O)[C@@H]1[C@@H]1CO1, C10H16O3:

Rotational constants (GHz): 1.332, 0.605, 0.546

29
CC(C)(C)[C@H]1COC(=O)[C@@H]1[C@@H]1CO1 C10H16O3
C -0.415 -0.379 -0.073
C 2.003 -0.545 -0.842
H 2.295 0.379 -0.341
C -1.707 2.024 2.582
H -0.892 2.025 3.292
H -2.121 1.840 0.442
O 1.253 1.039 2.743
C -1.493 1.473 1.248
H 2.208 -1.373 -0.162
H 0.929 0.523 -3.129
H -1.436 -0.389 -0.463
O 0.606 -0.966 2.001
H -0.732 0.688 -2.559
C -0.189 0.877 0.781
H -0.834 -1.823 -2.346
H 0.832 -1.890 -2.924
H -1.228 -1.708 1.455
H 0.180 -2.395 0.614
C 0.638 0.377 1.956
C 0.311 0.647 -2.240
C -0.272 -1.481 0.986
H 0.381 1.652 0.271
H -2.476 2.772 2.718
C 0.539 -0.521 -1.278
H 2.647 -0.662 -1.715
H 0.569 1.607 -1.794
O -2.203 0.720 2.232
H 0.395 -2.700 -1.428
C 0.211 -1.811 -2.031

CC(C)(C)[C@H]1COC(=O)[C@@H]1OC(F)(F)F, C9H13F3O3:

Rotational constants (GHz): 0.797, 0.508, 0.357

28
CC(C)(C)[C@H]1COC(=O)[C@@H]1OC(F)(F)F C9H13F3O3
H -1.965 -1.390 -1.809
H -1.634 1.404 -1.978
H -1.883 0.482 1.477
O -0.116 2.612 -1.335
C 3.004 0.244 0.884
C -1.276 -0.424 1.435
F 3.356 1.458 1.291
F 4.086 -0.443 0.581
C -0.178 0.313 -0.744
C -1.036 1.534 -1.082
H 0.785 1.200 0.989
H -0.391 -0.276 2.054
H -0.570 -2.882 0.515
O 2.204 0.257 -0.196
H -2.689 -2.001 -0.321
C -0.031 -2.063 0.038
C -0.911 -0.814 0.003
F 2.410 -0.351 1.934
H 0.238 -2.378 -0.972
H -1.857 -1.226 1.889
C -2.190 -1.142 -0.770
H -1.686 1.824 -0.256
C 1.092 2.332 -0.799
H -2.895 -0.309 -0.762
C 0.996 0.995 -0.062
H 0.888 -1.895 0.596
O 2.045 3.036 -0.913
H 0.205 -0.095 -1.685

CC(C)(C)[C@H]1COC(=O)[C@H]1c1ccccc1, C14H18O2:

Rotational constants (GHz): 0.679, 0.503, 0.366

34
CC(C)(C)[C@H]1COC(=O)[C@H]1c1ccccc1 C14H18O2
H -2.706 1.846 0.493
H 1.298 2.501 0.224
C 0.980 -0.000 1.183
C 1.555 1.756 -0.517
H -1.380 -1.126 -1.348
H -0.125 -2.350 -0.028
H -1.906 1.513 2.031
C -0.430 -0.622 1.285
H 1.089 0.848 1.855
H 1.860 -1.594 -0.893
C 1.477 0.405 -0.186
H -0.960 2.035 0.630
C 1.960 2.158 -1.785
C -1.807 1.428 0.948
H -0.811 -2.769 1.553
H -0.739 0.516 -1.396
H 2.559 -0.886 -3.135
C -1.633 -0.031 0.528
H -2.827 -1.855 0.643
C 2.306 1.209 -2.739
O 2.939 -1.081 2.180
C 1.841 -1.141 1.715
H 2.619 1.517 -3.726
C -1.537 -0.106 -0.998
O 1.180 -2.319 1.569
H 2.010 3.212 -2.023
C -0.134 -2.098 1.032
H -2.995 -0.795 2.048
C 1.862 -0.540 -1.139
H -0.689 -0.545 2.347
H -3.769 -0.374 0.518
C -2.877 -0.813 0.963
C 2.267 -0.142 -2.407
H -2.478 0.244 -1.425

CC(C)[C@H]1C(=O)OC[C@@H]1Br, C7H11BrO2:

Rotational constants (GHz): 1.375, 0.640, 0.494

21
CC(C)[C@H]1C(=O)OC[C@@H]1Br C7H11BrO2
C 0.821 -1.471 0.092
H -0.890 2.418 0.442
H 0.102 -3.360 0.949
H 0.411 -1.787 -0.863
C 0.047 2.347 -0.108
C 0.340 -0.083 0.473
C 0.287 -2.328 1.226
O -1.893 0.311 1.415
H -0.851 1.308 -2.483
H 0.946 -2.287 2.093
H -0.741 -0.399 -2.089
H 0.025 3.071 -0.922
Br 2.740 -1.618 -0.088
O -0.971 -1.720 1.556
H -1.843 0.647 -1.186
H 0.862 2.619 0.562
H 1.007 0.307 1.249
C 0.237 0.938 -0.661
C -0.864 0.595 -1.660
H 1.199 0.902 -1.180
C -0.970 -0.411 1.183

CC(C)[C@H]1C(=O)OC[C@H]1C#N, C8H11NO2:

Rotational constants (GHz): 1.485, 1.074, 0.758

22
CC(C)[C@H]1C(=O)OC[C@H]1C#N C8H11NO2
C 0.331 1.671 -0.258
H -0.700 -2.425 -0.980
C 0.024 0.287 -0.858
H -1.024 -1.159 1.318
C -1.497 0.277 -0.857
C 0.363 -2.207 -0.898
H 1.680 -0.757 -0.046
H 0.851 -3.044 -0.400
O -2.222 -0.468 -1.445
H 0.358 0.235 -1.892
N 2.525 1.815 1.156
C 1.559 1.754 0.524
H -0.823 1.647 1.603
H -1.180 3.040 0.560
O -1.980 1.265 -0.058
H 0.768 -2.129 -1.907
C -0.924 1.985 0.574
H 0.470 -1.965 1.774
H 0.347 -0.226 1.949
C 0.064 -1.066 1.316
C 0.602 -0.927 -0.105
H 0.406 2.396 -1.068

CC(C)[C@H]1C(=O)OC[C@H]1C(=O)O, C8H12O4:

Rotational constants (GHz): 1.313, 0.814, 0.649

24
CC(C)[C@H]1C(=O)OC[C@H]1C(=O)O C8H12O4
H 0.911 -1.564 -0.607
H 2.839 0.598 -0.140
H 2.415 1.602 -1.532
C -2.007 -0.492 -0.744
H -2.565 -0.622 -2.523
C 0.429 -0.794 -0.009
C -1.056 -1.133 0.226
O -2.739 0.434 -0.512
H -1.172 -2.212 0.126
H 0.866 1.731 1.181
H -1.975 -1.378 2.200
O -0.012 -0.821 2.314
H 2.496 -0.154 -1.696
H 0.616 2.690 -0.271
C -1.291 -0.718 1.675
H -0.731 1.796 0.414
O -1.943 -1.089 -1.950
C 0.736 0.575 -0.652
C 2.212 0.658 -1.027
C 0.990 -0.865 1.404
H -1.650 0.306 1.747
C 0.340 1.761 0.225
H 0.152 0.619 -1.576
O 2.139 -0.928 1.729